**Electron affinities of radicals, computed (gas phase, 298.15 K, ±0.02 eV)**

radical                            anion                               electron affinity (eV)
C=CC=C(C(=O)[C]1CC1)[Si](C)(C)C    C=CC=C(C(=O)[C-]1CC1)[Si](C)(C)C    1.974
C=CC=C(C(=O)[C]1CCC1)C1CO1         C=CC=C(C(=O)[C-]1CCC1)C1CO1         1.995
C=CC=C(C(=O)[C]1CCC1)S(C)(=O)=O    C=CC=C(C(=O)[C-]1CCC1)S(C)(=O)=O    2.333
[CH2]S(=O)(=O)C(=CC=C)C(=O)C1CCC1  C=CC=C(C(=O)C1CCC1)S([CH2-])(=O)=O  2.628